Calculated positions (Å), a relaxed molecule. Atoms in no particular order

atom x y z
N1 1.514 0.630 0.622
H2 -0.877 -2.602 0.489
C3 -0.777 0.500 -0.378
O4 2.499 0.129 0.099
H5 1.025 1.694 -1.136
H6 -1.306 0.471 -1.325
H7 -1.299 -1.941 -1.106
H8 -0.647 1.666 1.265
C9 -0.672 -1.809 -0.221
C10 0.529 1.217 -0.306
H11 0.379 -1.837 -0.512
N12 -0.673 1.787 0.254
O13 -0.983 -0.585 0.437
O14 1.290 0.680 1.819

SMILES: CO[C@H]1N[C@H]1[N+](=O)[O-]